Tautomers (calculated, isolated molecules, 298.15 K, ±2 kJ/mol):

tautomer A	tautomer B	ΔH (A to B) (kJ/mol)	ΔG (A to B) (kJ/mol)
CC(=O)c1ccc(C(N)=O)cc1S	C=C(O)C1C=CC(C(N)=O)=CC1=S	158	159
CC(=O)c1ccc(C(N)=O)cc1S	CC(=O)C1C=CC(C(N)=O)=CC1=S	114	111
CC(=O)c1ccc(C(N)=O)cc1S	C=C(O)C1C=CC(C(=N)O)=CC1=S	207	209
CC(=O)c1ccc(C(N)=O)cc1S	CC(=O)c1ccc(C(=N)O)cc1S	48	50